# Acidities of CC(=O)c1cccc(C(C)C)c1O (calculated, gas phase, 298.15 K, from a machine-learned potential, ±0.6 kcal/mol)

ion formed: atom | deprotonation enthalpy (kcal/mol)
CC(=O)c1cccc(C(C)C)c1[O-]: O | 342.2